**Electron affinities of radicals, computed (isolated molecules, 298.15 K, ±1.9 kJ/mol)**

radical           anion              electron affinity (kJ/mol)
C[N]c1cnsn1       C[N-]c1cnsn1       208
N#Cc1ccnc([S])n1  N#Cc1ccnc([S-])n1  317